**Calculated conformers of N#CCC(=O)/C=C/[C@H](O)CF (isolated molecules, atoms numbered as in the SMILES, hydrogens last, ±0.004 eV)**

{"conformer": "1", "shape": "C2-C3-C4-O5 -132°; C3-C4-C6-C7 -176°; C6-C7-C8-O9 7°; C7-C8-O9-H17 -172°; C7-C8-C10-F11 -179°", "relative_energy_ev": 0.000}
{"conformer": "2", "shape": "C2-C3-C4-O5 134°; C3-C4-C6-C7 176°; C6-C7-C8-O9 -2°; C7-C8-O9-H17 -178°; C7-C8-C10-F11 -178°", "relative_energy_ev": 0.007}
{"conformer": "3", "shape": "C2-C3-C4-O5 -1°; C3-C4-C6-C7 179°; C6-C7-C8-O9 2°; C7-C8-O9-H17 -175°; C7-C8-C10-F11 -179°", "relative_energy_ev": 0.020}
{"conformer": "4", "shape": "C2-C3-C4-O5 -121°; C3-C4-C6-C7 4°; C6-C7-C8-O9 -137°; C7-C8-O9-H17 -169°; C7-C8-C10-F11 176°", "relative_energy_ev": 0.029}
{"conformer": "5", "shape": "C2-C3-C4-O5 -140°; C3-C4-C6-C7 -177°; C6-C7-C8-O9 -1°; C7-C8-O9-H17 -74°; C7-C8-C10-F11 66°", "relative_energy_ev": 0.037}